Conformers, calculated (isolated molecules, atoms numbered as in the SMILES, hydrogens last, ±0.1 kcal/mol)

C=C/C=C/C=C/C(C)=O

conformer	shape	ΔE (kcal/mol)
1	C1-C2-C3-C4 -180°; C3-C4-C5-C6 180°; C5-C6-C7-C8 0°	0.00
2	C1-C2-C3-C4 179°; C3-C4-C5-C6 179°; C5-C6-C7-C8 177°	0.29
3	C1-C2-C3-C4 -27°; C3-C4-C5-C6 -180°; C5-C6-C7-C8 0°	3.10
4	C1-C2-C3-C4 180°; C3-C4-C5-C6 -21°; C5-C6-C7-C8 2°	3.17
5	C1-C2-C3-C4 -26°; C3-C4-C5-C6 179°; C5-C6-C7-C8 179°	3.39

C=C/C=C/C=C/C(F)F

conformer	shape	ΔE (kcal/mol)
1	C1-C2-C3-C4 180°; C3-C4-C5-C6 -180°; C5-C6-C7-F8 -122°	0.00
2	C1-C2-C3-C4 -180°; C3-C4-C5-C6 27°; C5-C6-C7-F8 -123°	2.98
3	C1-C2-C3-C4 -28°; C3-C4-C5-C6 180°; C5-C6-C7-F8 -122°	3.07
4	C1-C2-C3-C4 -31°; C3-C4-C5-C6 -31°; C5-C6-C7-F8 -120°	5.99
5	C1-C2-C3-C4 -32°; C3-C4-C5-C6 -31°; C5-C6-C7-F8 -125°	6.70

C=C/C=C/C=C\C(F)F

conformer	shape	ΔE (kcal/mol)
1	C1-C2-C3-C4 179°; C3-C4-C5-C6 180°; C5-C6-C7-F8 120°	0.00
2	C1-C2-C3-C4 179°; C3-C4-C5-C6 -39°; C5-C6-C7-F8 98°	1.90
3	C1-C2-C3-C4 -31°; C3-C4-C5-C6 179°; C5-C6-C7-F8 120°	3.05

C=C/C=C\C=C\C(F)F

conformer	shape	ΔE (kcal/mol)
1	C1-C2-C3-C4 -180°; C3-C4-C5-C6 -180°; C5-C6-C7-F8 122°	0.00
2	C1-C2-C3-C4 -43°; C3-C4-C5-C6 175°; C5-C6-C7-F8 -122°	2.90
3	C1-C2-C3-C4 -44°; C3-C4-C5-C6 -46°; C5-C6-C7-F8 -119°	7.83